**Torsional profiles (computed, isolated molecules, the rest relaxed at each angle, atoms numbered as in the SMILES, hydrogens last, from a machine-learned potential, ±0.1 kcal/mol)**

CSCc1ccncc1

C1-S2-C3-C4 angle (degrees): relative energy (kcal/mol)
0: 3.4
15: 2.9
30: 1.7
45: 0.5
60: 0.0
75: 0.4
90: 1.5
105: 2.7
120: 3.3
135: 2.9
150: 2.2
165: 1.5
180: 1.2
195: 1.5
210: 2.2
225: 2.9
240: 3.3
255: 2.7
270: 1.5
285: 0.4
300: 0.0
315: 0.5
330: 1.7
345: 2.9

CC(=O)C=C=Cc1cccs1

C1-C2-C4-C5 angle (degrees): relative energy (kcal/mol)
0: 0.0
15: 0.3
30: 1.1
45: 2.3
60: 3.9
75: 5.5
90: 6.4
105: 6.2
120: 5.2
135: 4.2
150: 3.4
165: 2.9
180: 2.7
195: 2.9
210: 3.4
225: 4.2
240: 5.2
255: 6.2
270: 6.4
285: 5.5
300: 3.9
315: 2.3
330: 1.1
345: 0.3

N#CC/C=C/S

C2-C3-C4-C5 angle (degrees): relative energy (kcal/mol)
0: 0.0
15: 0.3
30: 1.0
45: 2.0
60: 2.6
75: 2.3
90: 1.6
105: 1.0
120: 0.7
135: 0.9
150: 1.5
165: 2.2
180: 2.5
195: 2.2
210: 1.5
225: 0.9
240: 0.7
255: 1.0
270: 1.6
285: 2.3
300: 2.6
315: 2.0
330: 1.0
345: 0.3

C=C(C)[C@@H]1CC(=O)N1

C1-C2-C4-C5 angle (degrees): relative energy (kcal/mol)
0: 2.4
15: 3.1
30: 3.4
45: 3.0
60: 2.0
75: 0.8
90: 0.1
105: 0.0
120: 0.7
135: 2.1
150: 3.7
165: 4.4
180: 3.2
195: 1.7
210: 0.7
225: 0.3
240: 0.2
255: 0.6
270: 1.7
285: 2.8
300: 2.9
315: 2.1
330: 1.7
345: 1.8

CC(=O)C[C@@H]1CC1=O

0: 2.0
15: 1.9
30: 1.7
45: 1.5
60: 1.3
75: 1.3
90: 1.3
105: 1.3
120: 1.2
135: 0.9
150: 0.4
165: 0.0
180: 0.0
195: 0.3
210: 1.0
225: 1.5
240: 1.6
255: 1.2
270: 0.9
285: 0.9
300: 1.0
315: 1.1
330: 1.4
345: 1.8